Calculated positions (Å) and forces (eV/Å, ±0.009), distorted molecules. Atoms in the order of the SMILES, hydrogens last

C=CCC(O)(O)C[S@](C)=O:

Energy above the relaxed shape: 6.186 eV

atom	x (Å)	y (Å)	z (Å)	Fx (eV/Å)	Fy (eV/Å)	Fz (eV/Å)
C1	3.290	0.774	0.098	-2.047	0.309	-4.190
C2	2.447	-0.357	0.329	18.653	9.416	12.119
C3	1.515	-0.689	-0.362	-10.504	-9.012	-11.256
C4	0.236	-0.373	0.093	-7.317	-2.159	3.965
O5	0.136	-0.801	1.448	3.076	-1.886	-0.182
O6	-0.128	0.864	0.167	2.491	7.715	0.074
C7	-0.999	-0.926	-0.694	0.612	-1.172	2.028
S8	-2.696	-0.799	-0.052	0.955	2.818	4.735
C9	-3.014	1.109	-0.434	3.372	-3.786	0.256
O10	-2.545	-0.776	1.626	-0.587	-0.368	-4.514
H11	4.092	1.284	0.629	-0.320	-1.028	0.823
H12	3.222	1.402	-0.962	-0.278	-1.780	2.364
H13	2.909	-0.561	1.385	-2.222	-1.271	-1.664
H14	1.331	-1.833	-0.453	0.972	1.152	0.036
H15	1.540	-0.365	-1.386	0.408	0.418	-0.695
H16	-0.748	-0.782	1.760	-1.960	0.241	0.161
H17	0.684	1.355	0.581	-2.183	-0.782	-0.878
H18	-0.971	-0.611	-1.665	-0.191	1.084	-2.647
H19	-0.958	-1.965	-0.702	0.533	-2.072	-0.211
H20	-3.921	1.182	-0.063	-4.434	0.746	1.509
H21	-2.960	1.044	-1.470	0.238	0.842	-1.779
H22	-2.274	1.580	0.159	0.734	0.576	-0.051

C=CC(C=C)S/C=C/c1ccc([N+](=O)[O-])cc1:

Energy above the relaxed shape: 2.109 eV

atom	x (Å)	y (Å)	z (Å)	Fx (eV/Å)	Fy (eV/Å)	Fz (eV/Å)
C1	-2.849	-2.699	-3.995	-4.560	0.155	-2.440
C2	-1.792	-2.858	-3.332	6.893	-1.238	2.160
C3	-1.405	-2.126	-2.026	-2.492	2.071	-2.552
C4	-0.979	-3.019	-1.015	2.079	-4.305	1.890
C5	-1.562	-3.162	0.194	0.782	0.996	-0.708
S6	-0.097	-0.905	-2.472	-0.459	-1.196	-2.413
C7	0.211	-0.207	-1.003	-2.403	-5.152	3.055
C8	0.774	0.907	-0.822	1.743	5.062	1.725
C9	1.043	1.593	0.450	0.709	-0.733	1.672
C10	1.435	2.973	0.433	0.377	-2.878	3.933
C11	1.846	3.554	1.661	-1.340	1.198	-1.079
C12	1.717	2.862	2.882	0.677	3.233	-2.064
N13	2.000	3.628	4.101	-0.976	-5.876	0.506
O14	2.371	4.712	4.006	1.497	5.404	-0.337
O15	1.910	2.979	5.143	-0.244	0.163	0.373
C16	1.337	1.595	2.898	-1.212	-4.305	-0.582
C17	1.031	0.863	1.712	0.554	4.467	-1.266
H18	-3.121	-3.318	-4.857	0.383	0.442	0.184
H19	-3.612	-2.012	-3.660	-0.175	0.057	0.056
H20	-0.907	-3.508	-3.740	-1.843	0.916	0.854
H21	-2.338	-1.515	-1.740	1.373	-0.880	-0.040
H22	-0.120	-3.849	-1.274	-2.016	2.414	0.415
H23	-2.332	-2.451	0.475	-0.087	-0.253	0.168
H24	-1.120	-3.808	0.933	-0.298	-0.250	0.057
H25	-0.089	-0.880	-0.111	0.494	1.189	-1.349
H26	0.971	1.541	-1.638	0.343	0.550	-1.239
H27	1.535	3.415	-0.481	0.139	1.533	-2.042
H28	2.005	4.654	1.674	0.344	-1.051	0.106
H29	1.264	1.069	3.826	0.003	-0.102	0.482
H30	0.709	-0.122	1.673	-0.280	-1.629	0.473

C=C[C@H](CN)OC(C)=N:

Energy above the relaxed shape: 1.553 eV

atom	x (Å)	y (Å)	z (Å)	Fx (eV/Å)	Fy (eV/Å)	Fz (eV/Å)
C1	-1.683	1.613	1.445	4.660	-3.772	-1.410
C2	-0.485	0.860	1.748	-2.880	2.389	1.349
C3	0.341	-0.096	0.907	-4.411	-1.336	2.561
C4	1.735	0.329	0.778	-1.752	0.168	-2.511
N5	1.815	1.572	0.096	0.035	1.514	-2.709
O6	-0.460	-0.184	-0.280	0.611	-0.356	-1.299
C7	-0.315	-1.302	-1.021	2.836	-2.159	1.536
C8	-0.992	-1.264	-2.349	-3.497	0.044	4.032
N9	0.452	-2.274	-0.524	-1.841	2.079	-1.407
H10	-2.048	1.441	0.409	-0.112	0.646	1.073
H11	-2.048	2.309	2.145	-0.628	0.478	0.556
H12	-0.137	0.942	2.816	-0.127	0.067	-1.163
H13	0.265	-1.106	1.437	0.283	1.162	-0.738
H14	2.086	0.386	1.735	1.441	0.093	2.378
H15	2.139	-0.470	0.213	1.374	-0.466	-0.457
H16	1.352	1.501	-0.865	0.945	0.055	1.897
H17	1.334	2.352	0.550	0.148	-0.650	0.094
H18	-0.744	-0.444	-2.890	1.147	2.183	-1.828
H19	-0.934	-2.184	-2.803	0.341	-1.783	-1.332
H20	-2.105	-1.082	-2.080	1.513	-0.377	-0.562
H21	0.493	-3.038	-1.192	-0.089	0.021	-0.059

CC#CCCCN(C)C:

Energy above the relaxed shape: 0.979 eV

atom	x (Å)	y (Å)	z (Å)	Fx (eV/Å)	Fy (eV/Å)	Fz (eV/Å)
C1	1.266	-2.901	2.632	0.012	0.041	-0.006
C2	1.305	-2.161	1.372	0.002	-0.059	0.099
C3	1.338	-1.561	0.326	-0.197	0.095	-0.380
C4	1.374	-0.787	-0.914	-2.694	-0.940	-1.873
C5	1.315	0.722	-0.656	-0.277	-0.168	-0.240
C6	0.026	1.145	0.029	-0.030	0.031	0.007
N7	-1.168	0.797	-0.728	-0.057	0.060	0.024
C8	-2.346	0.951	0.105	0.004	0.022	-0.012
C9	-1.300	1.615	-1.919	-0.021	0.002	-0.011
H10	0.833	-3.889	2.487	-0.006	-0.020	-0.016
H11	0.663	-2.374	3.370	0.001	0.001	-0.002
H12	2.267	-3.026	3.040	0.001	-0.003	-0.003
H13	2.285	-1.029	-1.463	-0.233	-0.089	-0.169
H14	0.274	-1.160	-1.726	3.423	1.163	2.517
H15	2.152	1.015	-0.020	0.027	-0.071	0.023
H16	1.440	1.249	-1.603	0.005	-0.012	0.012
H17	-0.035	0.633	0.991	-0.007	-0.004	0.004
H18	0.056	2.229	0.236	0.005	-0.012	-0.004
H19	-2.261	0.311	0.980	0.001	-0.016	0.010
H20	-3.233	0.657	-0.455	0.010	-0.001	-0.003
H21	-2.483	1.990	0.445	-0.005	-0.002	0.005
H22	-2.209	1.338	-2.451	0.018	0.005	0.020
H23	-1.354	2.691	-1.679	0.000	-0.011	-0.001
H24	-0.459	1.457	-2.590	0.015	-0.012	-0.002